## Bonds broken and formed (computed, isolated molecules, 298.15 K, bond dissociation enthalpies in kJ/mol, from a machine-learned potential, ±2 kJ/mol)

C=CCOCN + S -> C=CS + COCN: ΔH 21.8 kJ/mol
  broken: C-C in C=CCOCN 403.0, S-H in S 380.5
  formed: C-S in C=CS 360.7, C-H in COCN 401.0

C=CCOCS + [H][H] -> CS + C=CCO: ΔH -66.4 kJ/mol
  broken: C-O in C=CCOCS 336.9, H-H in [H][H] 435.4
  formed: C-H in CS 396.7, O-H in C=CCO 442.0

CC(=O)COCC#N + OO -> O + CC(=O)C(O)OCC#N: ΔH -305.3 kJ/mol
  broken: H-C in CC(=O)COCC#N 364.8, O-O in OO 209.5
  formed: H-O in O 496.4, C-O in CC(=O)C(O)OCC#N 383.2

CC(=O)COCC(C)=O + N -> CC(N)=O + COCC(C)=O: ΔH -36.1 kJ/mol
  broken: C-C in CC(=O)COCC(C)=O 330.5, N-H in N 448.6
  formed: C-N in CC(N)=O 410.2, C-H in COCC(C)=O 405.0

CC(=O)COCC(N)=O + Cl -> CC(=O)COC(Cl)C(N)=O + [H][H]: ΔH 62.6 kJ/mol
  broken: C-H in CC(=O)COCC(N)=O 378.5, Cl-H in Cl 431.1
  formed: C-Cl in CC(=O)COC(Cl)C(N)=O 311.6, H-H in [H][H] 435.4